**Computed isomers (gas phase, 298.15 K)**

**C15H29N3O3S2 (±0.3 kcal/mol)**

isomer,relative enthalpy (kcal/mol)
CN(C)[C@@H]1SCOC[C@@H]1[C@H](CO)[C@H](O)CN1CN[C@@H]2CCS[C@@H]21,0.0
CN(C)[C@@H]1SCOC[C@@H]1[C@H](CO)[C@@H](O)CN1CN[C@@H]2CCS[C@@H]21,1.3
CN(C)[C@@H]1SCOC[C@@H]1[C@@H](CO)[C@H](O)CN1CN[C@H]2CCS[C@H]21,2.3
CN(C)[C@@H]1SCOC[C@@H]1[C@@H](CO)[C@H](O)CN1CN[C@@H]2CCS[C@H]21,13.1

**C9H12 (±0.19 kcal/mol)**

isomer,relative enthalpy (kcal/mol)
C=C[C@H]1C=C[C@@H](C)C=C1,0.0
C=C[C@H]1C=C[C@H](C)C=C1,0.0

**C14H15F3O (±0.3 kcal/mol)**

isomer,relative enthalpy (kcal/mol)
COc1ccc([C@@H]2CCC=C[C@H]2C(F)(F)F)cc1,0.0
COc1ccc([C@@H]2CCC=C[C@@H]2C(F)(F)F)cc1,2.1

**C7H8OS2 (±0.5 kcal/mol)**

isomer,relative enthalpy (kcal/mol)
CC(=O)SCc1cccs1,0.0
CSc1ccc(C(C)=O)s1,3.8
O=C[C@@H](S)Cc1cccs1,11.4
O[C@@H](/C=C/S)c1cccs1,22.5

**C6H7FO2 (±0.4 kcal/mol)**

isomer,relative enthalpy (kcal/mol)
C=C(/C=C/C(=O)O)CF,0.0
C=C(F)/C=C/C(=O)OC,7.4
O=C(O)[C@@H]1C[C@@H]1/C=C\F,8.0
O=C(O)/C(=C/F)C1CC1,9.9
O=C(O)/C=C/[C@@H]1C[C@@H]1F,10.9

**C5H5N5S2 (±0.5 kcal/mol)**

isomer,relative enthalpy (kcal/mol)
Sc1ncn(Cc2ncns2)n1,0.0
NN(C#Cc1nnns1)/C=C/S,102.5

**C6H8O5 (±0.2 kcal/mol)**

isomer,relative enthalpy (kcal/mol)
O=C(O)/C=C/OCCC(=O)O,0.0
O=C(O)/C=C\OCCC(=O)O,4.2

**C11H11FO2 (±0.2 kcal/mol)**

isomer,relative enthalpy (kcal/mol)
C=C[C@@H](O)O/C=C\c1ccc(F)cc1,0.0
C=C[C@@H](O)O/C=C/c1ccc(F)cc1,1.1